Enthalpies of isomers, computed (gas phase, 298.15 K, from a machine-learned potential, ±0.3 kcal/mol):

C10H9N3O4

| isomer | enthalpy above the lowest of these (kcal/mol) |
| --- | --- |
| CCc1c(/C(=N/O)[N+](=O)[O-])ccc2ncoc12 | 0.0 |
| CCc1c(/C(=N\O)[N+](=O)[O-])ccc2ncoc12 | 0.2 |

C8H16N4OS

| isomer | enthalpy above the lowest of these (kcal/mol) |
| --- | --- |
| CCN(O)[C@@]1(SCC#N)CNN[C@@H]1C | 0.0 |
| CCN(O)[C@@]1(SCC#N)CNN[C@H]1C | 2.1 |